**Conformers of C=CCC/C(=N\CCN)OC (computed, isolated molecules, atoms numbered as in the SMILES, hydrogens last, from a machine-learned potential, ±0.004 eV)**

conformer: shape | energy above the lowest (eV)
1: C1-C2-C3-C4 -117°; C2-C3-C4-C5 -179°; C3-C4-C5-N6 -94°; C5-N6-C7-C8 174°; N6-C7-C8-N9 63° | 0.000
2: C1-C2-C3-C4 117°; C2-C3-C4-C5 178°; C3-C4-C5-N6 -96°; C5-N6-C7-C8 173°; N6-C7-C8-N9 59° | 0.012
3: C1-C2-C3-C4 118°; C2-C3-C4-C5 178°; C3-C4-C5-N6 -93°; C5-N6-C7-C8 176°; N6-C7-C8-N9 -60° | 0.014
4: C1-C2-C3-C4 0°; C2-C3-C4-C5 -180°; C3-C4-C5-N6 -94°; C5-N6-C7-C8 177°; N6-C7-C8-N9 -60° | 0.017
5: C1-C2-C3-C4 108°; C2-C3-C4-C5 -62°; C3-C4-C5-N6 125°; C5-N6-C7-C8 -94°; N6-C7-C8-N9 -55° | 0.035